Bond strengths (computed, isolated molecules, 298.15 K, some bonds left out, ±0.6 kcal/mol):

CSc1ccc(C(=O)O)[nH]1

bond  radicals formed                 bond dissociation enthalpy (kcal/mol)
C-S   [CH3] + O=C(O)c1ccc([S])[nH]1   60.2
C-S   C[S] + O=C(O)c1cc[c][nH]1       93.5
C-C   CSc1cc[c][nH]1 + O=[C]O         116.5
C-O   CSc1ccc([C]=O)[nH]1 + [OH]      109.9
C-H   [CH2]Sc1ccc(C(=O)O)[nH]1 + [H]  95.4
C-H   CSc1[c]cc(C(=O)O)[nH]1 + [H]    120.1
C-H   CSc1c[c]c(C(=O)O)[nH]1 + [H]    120.0
O-H   CSc1ccc(C([O])=O)[nH]1 + [H]    111.3
N-H   CSC1=CC=C(C(=O)O)[N]1 + [H]     89.1

OC(=Cc1ccccc1)CC(F)(F)F

bond  radicals formed                   bond dissociation enthalpy (kcal/mol)
C-O   [OH] + FC(F)(F)C[C]=Cc1ccccc1     109.1
C-C   [CH]=C(O)CC(F)(F)F + [c]1ccccc1   118.8
C-C   O[C]=Cc1ccccc1 + [CH2]C(F)(F)F    103.6
C-C   [CH2]C(O)=Cc1ccccc1 + F[C](F)F    82.9
C-F   OC(=Cc1ccccc1)C[C](F)F + [F]      126.9
O-H   [O]C(=Cc1ccccc1)CC(F)(F)F + [H]   77.2
C-H   OC(=[C]c1ccccc1)CC(F)(F)F + [H]   105.9
C-H   OC(=Cc1[c]cccc1)CC(F)(F)F + [H]   108.8
C-H   OC(=Cc1c[c]ccc1)CC(F)(F)F + [H]   112.7
C-H   OC(=Cc1cc[c]cc1)CC(F)(F)F + [H]   113.1
C-H   OC([CH]C(F)(F)F)=Cc1ccccc1 + [H]  87.8

Sc1cc2cccc(Cc3ccccc3)c2[nH]1

bond  radicals formed                        bond dissociation enthalpy (kcal/mol)
C-S   [SH] + [c]1cc2cccc(Cc3ccccc3)c2[nH]1   94.7
C-C   [CH2]c1cccc2cc(S)[nH]c12 + [c]1ccccc1  91.5
S-H   [S]c1cc2cccc(Cc3ccccc3)c2[nH]1 + [H]   72.1
C-H   Sc1[c]c2cccc(Cc3ccccc3)c2[nH]1 + [H]   120.3
C-H   Sc1cc2[c]ccc(Cc3ccccc3)c2[nH]1 + [H]   113.4
C-H   Sc1cc2c[c]cc(Cc3ccccc3)c2[nH]1 + [H]   113.0
C-H   Sc1cc2cc[c]c(Cc3ccccc3)c2[nH]1 + [H]   112.9
C-H   Sc1cc2cccc([CH]c3ccccc3)c2[nH]1 + [H]  83.9
C-H   Sc1cc2cccc(Cc3[c]cccc3)c2[nH]1 + [H]   112.6
C-H   Sc1cc2cccc(Cc3c[c]ccc3)c2[nH]1 + [H]   112.5
C-H   Sc1cc2cccc(Cc3cc[c]cc3)c2[nH]1 + [H]   113.0
N-H   SC1=Cc2cccc(Cc3ccccc3)c2[N]1 + [H]     89.4

O=S(=O)(Nc1ccccc1)c1cc2cnccc2c(B(O)O)n1

bond  radicals formed                                  bond dissociation enthalpy (kcal/mol)
N-S   O=[S](=O)c1cc2cnccc2c(B(O)O)n1 + [NH]c1ccccc1    63.9
C-N   [NH]S(=O)(=O)c1cc2cnccc2c(B(O)O)n1 + [c]1ccccc1  107.7
C-S   O=[S](=O)Nc1ccccc1 + OB(O)c1n[c]cc2cnccc12       81.5
C-B   O=S(=O)(Nc1ccccc1)c1cc2cnccc2[c]n1 + O[B]O       114.7
B-O   O=S(=O)(Nc1ccccc1)c1cc2cnccc2c([B]O)n1 + [OH]    153.3
N-H   O=S(=O)([N]c1ccccc1)c1cc2cnccc2c(B(O)O)n1 + [H]  95.6
C-H   O=S(=O)(Nc1[c]cccc1)c1cc2cnccc2c(B(O)O)n1 + [H]  113.8
C-H   O=S(=O)(Nc1c[c]ccc1)c1cc2cnccc2c(B(O)O)n1 + [H]  113.0
C-H   O=S(=O)(Nc1cc[c]cc1)c1cc2cnccc2c(B(O)O)n1 + [H]  113.5
C-H   O=S(=O)(Nc1ccccc1)c1[c]c2cnccc2c(B(O)O)n1 + [H]  116.0
C-H   O=S(=O)(Nc1ccccc1)c1cc2[c]nccc2c(B(O)O)n1 + [H]  106.8
C-H   O=S(=O)(Nc1ccccc1)c1cc2cn[c]cc2c(B(O)O)n1 + [H]  109.2
C-H   O=S(=O)(Nc1ccccc1)c1cc2cnc[c]c2c(B(O)O)n1 + [H]  114.7
O-H   [O]B(O)c1nc(S(=O)(=O)Nc2ccccc2)cc2cnccc12 + [H]  120.6

COC=C(c1ccncc1)C1CC1

bond  radicals formed                 bond dissociation enthalpy (kcal/mol)
C-O   [CH3] + [O]C=C(c1ccncc1)C1CC1   55.3
C-O   C[O] + [CH]=C(c1ccncc1)C1CC1    99.3
C-C   COC=[C]C1CC1 + [c]1ccncc1       111.4
C-C   COC=[C]c1ccncc1 + [CH]1CC1      103.3
C-H   [CH2]OC=C(c1ccncc1)C1CC1 + [H]  97.3
C-H   CO[C]=C(c1ccncc1)C1CC1 + [H]    107.7
C-H   COC=C(c1[c]cncc1)C1CC1 + [H]    111.9
C-H   COC=C(c1c[c]ncc1)C1CC1 + [H]    107.1
C-H   COC=C([C]1CC1)c1ccncc1 + [H]    94.4
C-H   COC=C(c1ccncc1)C1[CH]C1 + [H]   108.9

CC(=O)ON1CCC(C=O)CC1=O

bond  radicals formed                   bond dissociation enthalpy (kcal/mol)
C-C   [CH3] + O=[C]ON1CCC(C=O)CC1=O     96.2
C-O   C[C]=O + [O]N1CCC(C=O)CC1=O       73.3
N-O   CC([O])=O + O=CC1CC[N]C(=O)C1     61.1
C-C   CC(=O)ON1CC[CH]CC1=O + [CH]=O     82.2
C-H   [CH2]C(=O)ON1CCC(C=O)CC1=O + [H]  99.1
C-H   CC(=O)ON1[CH]CC(C=O)CC1=O + [H]   93.8
C-H   CC(=O)ON1C[CH]C(C=O)CC1=O + [H]   100.7
C-H   CC(=O)ON1CC[C](C=O)CC1=O + [H]    87.7
C-H   CC(=O)ON1CCC([C]=O)CC1=O + [H]    89.8
C-H   CC(=O)ON1CCC(C=O)[CH]C1=O + [H]   96.2